Enthalpies of homolysis (computed, isolated molecules, 298.15 K, machine-learned potential, ±0.4 kcal/mol)

O=C1CCC(F)N1

| bond | radicals formed | enthalpy of homolysis (kcal/mol) |
| --- | --- | --- |
| N-H | O=C1CCC(F)[N]1 + [H] (hydrogen atom) | 114.5 |
| C-F | O=C1CC[CH]N1 + [F] (fluorine atom) | 113.9 |
| C-H | O=C1C[CH]C(F)N1 + [H] (hydrogen atom) | 100.0 |
| C-H | O=C1CC[C](F)N1 + [H] (hydrogen atom) | 99.6 |
| C-H | O=C1[CH]CC(F)N1 + [H] (hydrogen atom) | 96.1 |

O=C1CCC(O)N1

| bond | radicals formed | enthalpy of homolysis (kcal/mol) |
| --- | --- | --- |
| N-H | O=C1CCC(O)[N]1 + [H] (hydrogen atom) | 110.3 |
| O-H | [O]C1CCC(=O)N1 + [H] (hydrogen atom) | 106.3 |
| C-H | O=C1C[CH]C(O)N1 + [H] (hydrogen atom) | 100.2 |
| C-H | O=C1[CH]CC(O)N1 + [H] (hydrogen atom) | 96.0 |
| C-H | O=C1CC[C](O)N1 + [H] (hydrogen atom) | 94.3 |
| C-O | O=C1CC[CH]N1 + [OH] (hydroxyl radical) | 93.7 |

O=C1CCC([N+](=O)[O-])N1

| bond | radicals formed | enthalpy of homolysis (kcal/mol) |
| --- | --- | --- |
| N-H | O=C1CCC([N+](=O)[O-])[N]1 + [H] (hydrogen atom) | 114.7 |
| C-H | O=C1C[CH]C([N+](=O)[O-])N1 + [H] (hydrogen atom) | 99.2 |
| C-H | O=C1[CH]CC([N+](=O)[O-])N1 + [H] (hydrogen atom) | 96.3 |
| C-H | O=C1CC[C]([N+](=O)[O-])N1 + [H] (hydrogen atom) | 87.0 |
| C-N | O=C1CC[CH]N1 + O=[N+][O-] | 57.0 |